## Calculated enthalpies of homolysis of CCCC=Cc1cccc(SC)c1 (isolated molecules, 298.15 K, from a machine-learned potential, ±2 kJ/mol)

{"bond": "C-C", "radicals_formed": "methyl radical ([CH3]) + [CH2]CC=Cc1cccc(SC)c1", "enthalpy_of_homolysis_kj_per_mol": 375}
{"bond": "C-C", "radicals_formed": "ethyl radical ([CH2]C) + [CH2]C=Cc1cccc(SC)c1", "enthalpy_of_homolysis_kj_per_mol": 291}
{"bond": "C-C", "radicals_formed": "[CH2]CC + [CH]=Cc1cccc(SC)c1", "enthalpy_of_homolysis_kj_per_mol": 421}
{"bond": "C-C", "radicals_formed": "[CH]=CCCC + CSc1c[c]ccc1", "enthalpy_of_homolysis_kj_per_mol": 488}
{"bond": "C-S", "radicals_formed": "CCCC=Cc1c[c]ccc1 + C[S]", "enthalpy_of_homolysis_kj_per_mol": 361}
{"bond": "C-S", "radicals_formed": "CCCC=Cc1cccc([S])c1 + methyl radical ([CH3])", "enthalpy_of_homolysis_kj_per_mol": 281}
{"bond": "C-H", "radicals_formed": "[CH2]CCC=Cc1cccc(SC)c1 + hydrogen atom ([H])", "enthalpy_of_homolysis_kj_per_mol": 423}
{"bond": "C-H", "radicals_formed": "C[CH]CC=Cc1cccc(SC)c1 + hydrogen atom ([H])", "enthalpy_of_homolysis_kj_per_mol": 414}
{"bond": "C-H", "radicals_formed": "CC[CH]C=Cc1cccc(SC)c1 + hydrogen atom ([H])", "enthalpy_of_homolysis_kj_per_mol": 336}
{"bond": "C-H", "radicals_formed": "CCC[C]=Cc1cccc(SC)c1 + hydrogen atom ([H])", "enthalpy_of_homolysis_kj_per_mol": 450}
{"bond": "C-H", "radicals_formed": "CCCC=[C]c1cccc(SC)c1 + hydrogen atom ([H])", "enthalpy_of_homolysis_kj_per_mol": 435}
{"bond": "C-H", "radicals_formed": "CCCC=Cc1[c]ccc(SC)c1 + hydrogen atom ([H])", "enthalpy_of_homolysis_kj_per_mol": 472}
{"bond": "C-H", "radicals_formed": "CCCC=Cc1c[c]cc(SC)c1 + hydrogen atom ([H])", "enthalpy_of_homolysis_kj_per_mol": 471}
{"bond": "C-H", "radicals_formed": "CCCC=Cc1cc[c]c(SC)c1 + hydrogen atom ([H])", "enthalpy_of_homolysis_kj_per_mol": 471}
{"bond": "C-H", "radicals_formed": "[CH2]Sc1cccc(C=CCCC)c1 + hydrogen atom ([H])", "enthalpy_of_homolysis_kj_per_mol": 392}
{"bond": "C-H", "radicals_formed": "CCCC=Cc1[c]c(SC)ccc1 + hydrogen atom ([H])", "enthalpy_of_homolysis_kj_per_mol": 466}